Interaction energies, computed (isolated molecules, molecules kept rigid in the shapes that they have in contact, zero with the same shapes far apart, ±0.1 kcal/mol)

**N#CCCl and acetic acid (CC(=O)O), N···H**

distance (Å): energy (kcal/mol)
1.65: -3.9
1.85: -8.1
2.05: -9.0
2.25: -8.5
2.45: -7.5
2.75: -5.8
3.05: -4.5
3.55: -2.9
4.05: -1.9
5.05: -0.9
6.05: -0.5
8.05: -0.2

**CC(C)/C=C/N and methylamine (CN), H···N**

1.74: -2.5
1.94: -5.1
2.14: -5.7
2.34: -5.4
2.54: -4.8
2.84: -3.7
3.14: -2.7
3.64: -1.7
4.14: -1.0
5.14: -0.5
6.14: -0.2
8.14: -0.1

**C[C@@H]1C=CCC1 and methyl formate (COC=O), C···O**

2.95: -1.7
3.15: -2.7
3.35: -2.9
3.55: -2.8
3.75: -2.5
4.05: -1.9
4.35: -1.5
4.85: -0.9
5.35: -0.6
6.35: -0.2
7.35: -0.1
9.35: 0.0

**methanol (CO) and carbon disulfide (S=C=S), H···S**

2.35: -0.9
2.55: -1.9
2.75: -2.1
2.95: -2.0
3.15: -1.7
3.45: -1.3
3.75: -1.0
4.25: -0.6
4.75: -0.3
5.75: -0.1
6.75: -0.1
8.75: 0.0

**dimethyl sulfoxide (CS(C)=O) and hydroxylamine (NO), O···H**

1.44: -2.8
1.64: -7.9
1.84: -9.0
2.04: -8.4
2.24: -7.3
2.54: -5.4
2.84: -3.9
3.34: -2.3
3.84: -1.3
4.84: -0.5
5.84: -0.2
7.84: -0.1

**CSCC(C)C and hydrogen fluoride (F), S···H**

1.75: -2.8
1.95: -7.4
2.15: -8.4
2.35: -7.8
2.55: -6.8
2.85: -5.1
3.15: -3.7
3.65: -2.1
4.15: -1.3
5.15: -0.5
6.15: -0.2
8.15: -0.1